Computed effects of one substituent (gas phase, 298.15 K, ±0.5 kcal/mol):

Bond dissociation enthalpy:

| substituent | molecule | product | bond dissociation enthalpy (kcal/mol) |
| --- | --- | --- | --- |
| ethynyl | C#CCC(O)Cc1ccccc1 | C#CC[C](O)Cc1ccccc1 + [H] | 95.0 |
| bromo | OC(CBr)Cc1ccccc1 | O[C](CBr)Cc1ccccc1 + [H] | 89.7 |
| cyano | N#CCC(O)Cc1ccccc1 | N#CC[C](O)Cc1ccccc1 + [H] | 95.2 |
| hydroxy | OCC(O)Cc1ccccc1 | OC[C](O)Cc1ccccc1 + [H] | 94.7 |
| carboxy | O=C(O)CC(O)Cc1ccccc1 | O=C(O)C[C](O)Cc1ccccc1 + [H] | 94.1 |

| substituent | molecule | product | bond dissociation enthalpy (kcal/mol) |
| --- | --- | --- | --- |
| methoxy | COCOC(=O)C(O)C#N | COCOC(=O)[C](O)C#N + [H] | 82.3 |
| bromo | N#CC(O)C(=O)OCBr | N#C[C](O)C(=O)OCBr + [H] | 78.6 |
| isopropyl | CC(C)COC(=O)C(O)C#N | CC(C)COC(=O)[C](O)C#N + [H] | 82.3 |
| fluoro | N#CC(O)C(=O)OCF | N#C[C](O)C(=O)OCF + [H] | 81.3 |
| acetamido | CC(=O)NCOC(=O)C(O)C#N | CC(=O)NCOC(=O)[C](O)C#N + [H] | 79.1 |

Proton affinity:

| substituent | molecule | product | proton affinity (kcal/mol) |
| --- | --- | --- | --- |
| amino | NN1CCN(Cl)CC1 | NN1CC[NH+](Cl)CC1 | 211.2 |
| aminomethyl | NCN1CCN(Cl)CC1 | NCN1CC[NH+](Cl)CC1 | 215.3 |
| methoxy | CON1CCN(Cl)CC1 | CON1CC[NH+](Cl)CC1 | 212.9 |
| hydroxy | ON1CCN(Cl)CC1 | ON1CC[NH+](Cl)CC1 | 211.1 |
| nitro | O=[N+]([O-])N1CCN(Cl)CC1 | O=[N+]([O-])N1CC[NH+](Cl)CC1 | 201.1 |